Enthalpies of isomers of C14H11F3O (computed, isolated molecules, 298.15 K, machine-learned potential, ±0.012 eV)

isomer: relative enthalpy (eV)
- C=C/C=C(/C(=O)C=C)c1ccc(C(F)(F)F)cc1: 0.000
- C=C/C=C(\C(=O)C=C)c1ccc(C(F)(F)F)cc1: 0.030